Computed conformers (gas phase, atoms numbered as in the SMILES, hydrogens last, ±0.004 eV)

N[C@H]1CCS[C@@H](CCO)[C@@H](CCCO)C1:

| conformer | shape | relative energy (eV) |
| --- | --- | --- |
| 1 | H16-N1-C2-C3 179°; S5-C6-C7-C8 -65°; C6-C7-C8-O9 -64°; C7-C8-O9-H28 168°; C6-C10-C11-C12 -53° | 0.000 |
| 2 | H16-N1-C2-C3 179°; S5-C6-C7-C8 -60°; C6-C7-C8-O9 -175°; C7-C8-O9-H28 -176°; C6-C10-C11-C12 -160° | 0.044 |
| 3 | H16-N1-C2-C3 -176°; S5-C6-C7-C8 -71°; C6-C7-C8-O9 80°; C7-C8-O9-H28 -55°; C6-C10-C11-C12 178° | 0.057 |
| 4 | H16-N1-C2-C3 -67°; S5-C6-C7-C8 -69°; C6-C7-C8-O9 79°; C7-C8-O9-H28 -55°; C6-C10-C11-C12 65° | 0.068 |
| 5 | H16-N1-C2-C3 -178°; S5-C6-C7-C8 -169°; C6-C7-C8-O9 -75°; C7-C8-O9-H28 -174°; C6-C10-C11-C12 -175° | 0.072 |

N[C@H]1CCS[C@H](NC[C@H]2Cc3nccc(O)c3[C@@H](C(=O)O)C2)C1:

| conformer | shape | relative energy (eV) |
| --- | --- | --- |
| 1 | H24-N1-C2-C3 176°; S5-C6-N7-C8 80°; C6-N7-C8-C9 -172°; N7-C8-C9-C10 178°; C14-C15-O16-H40 161°; N1 on C2 axial; N7 on C6 equatorial; hydrogen bond O16-H···O20 1.79 Å | 0.000 |
| 2 | H24-N1-C2-C3 60°; S5-C6-N7-C8 167°; C6-N7-C8-C9 -163°; N7-C8-C9-C10 -59°; C14-C15-O16-H40 160°; N1 on C2 axial; N7 on C6 equatorial; hydrogen bond O16-H···O20 1.80 Å | 0.011 |
| 3 | H24-N1-C2-C3 176°; S5-C6-N7-C8 -62°; C6-N7-C8-C9 179°; N7-C8-C9-C10 173°; C14-C15-O16-H40 163°; N1 on C2 axial; N7 on C6 equatorial; hydrogen bond O16-H···O20 1.80 Å | 0.018 |
| 4 | H24-N1-C2-C3 175°; S5-C6-N7-C8 81°; C6-N7-C8-C9 -170°; N7-C8-C9-C10 -62°; C14-C15-O16-H40 4°; N1 on C2 axial; N7 on C6 equatorial | 0.093 |

N[C@H]1CCS[C@@H](NC[C@H]2Cc3nccc(O)c3[C@@H](C(=O)O)C2)C1:

| conformer | shape | relative energy (eV) |
| --- | --- | --- |
| 1 | H24-N1-C2-C3 -63°; S5-C6-N7-C8 -173°; C6-N7-C8-C9 162°; N7-C8-C9-C10 -65°; C14-C15-O16-H40 1°; N1 on C2 equatorial; N7 on C6 equatorial | 0.000 |
| 2 | H24-N1-C2-C3 57°; S5-C6-N7-C8 -62°; C6-N7-C8-C9 -178°; N7-C8-C9-C10 60°; C14-C15-O16-H40 161°; hydrogen bond O16-H···O20 1.79 Å | 0.007 |
| 3 | H24-N1-C2-C3 171°; S5-C6-N7-C8 -61°; C6-N7-C8-C9 -102°; N7-C8-C9-C10 57°; C14-C15-O16-H40 4° | 0.072 |
| 4 | H24-N1-C2-C3 57°; S5-C6-N7-C8 -61°; C6-N7-C8-C9 -176°; N7-C8-C9-C10 -64°; C14-C15-O16-H40 2° | 0.074 |
| 5 | H24-N1-C2-C3 177°; S5-C6-N7-C8 -80°; C6-N7-C8-C9 161°; N7-C8-C9-C10 -66°; C14-C15-O16-H40 175°; N1 on C2 equatorial; N7 on C6 equatorial; hydrogen bond O16-H···O20 2.11 Å | 0.104 |

N[C@H]1CCSC1:

| conformer | shape | relative energy (eV) |
| --- | --- | --- |
| 1 | H7-N1-C2-C3 175° | 0.000 |
| 2 | H7-N1-C2-C3 -66° | 0.007 |
| 3 | H7-N1-C2-C3 -63° | 0.029 |
| 4 | H7-N1-C2-C3 67° | 0.032 |
| 5 | H7-N1-C2-C3 64° | 0.043 |

N[C@H]1CCS[C@]1(N)OC(=O)[C@@H]1CC[C@@H]1C(=O)Nc1nn[nH]n1:

| conformer | shape | relative energy (eV) |
| --- | --- | --- |
| 1 | H23-N1-C2-C3 -64°; S5-C6-N7-H30 -159°; S5-C6-O8-C9 65°; C6-O8-C9-O10 -9°; O8-C9-C11-C12 49°; hydrogen bond N7-H···O16 2.27 Å | 0.000 |
| 2 | H23-N1-C2-C3 -62°; S5-C6-N7-H30 -168°; S5-C6-O8-C9 174°; C6-O8-C9-O10 -2°; O8-C9-C11-C12 -147°; hydrogen bond N7-H···O10 2.11 Å | 0.007 |
| 3 | H23-N1-C2-C3 -176°; S5-C6-N7-H30 -45°; S5-C6-O8-C9 175°; C6-O8-C9-O10 -1°; O8-C9-C11-C12 4°; hydrogen bond N7-H···O10 2.11 Å | 0.041 |
| 4 | H23-N1-C2-C3 -179°; S5-C6-N7-H30 -49°; S5-C6-O8-C9 175°; C6-O8-C9-O10 10°; O8-C9-C11-C12 -143°; hydrogen bond N1-H···O10 2.13 Å; hydrogen bond N7-H···O10 2.26 Å | 0.072 |
| 5 | H23-N1-C2-C3 -64°; S5-C6-N7-H30 -174°; S5-C6-O8-C9 172°; C6-O8-C9-O10 11°; O8-C9-C11-C12 -139°; hydrogen bond N7-H···O10 2.17 Å | 0.121 |

N[C@H]1CCS[C@H]1C(=O)[C@H]1CCCSC1:

| conformer | shape | relative energy (eV) |
| --- | --- | --- |
| 1 | H15-N1-C2-C3 58°; S5-C6-C7-O8 147°; C6-C7-C9-C10 107°; C7 on C9 equatorial; hydrogen bond N1-H···O8 2.20 Å | 0.000 |
| 2 | H15-N1-C2-C3 -66°; S5-C6-C7-O8 136°; C6-C7-C9-C10 116°; C7 on C9 equatorial; hydrogen bond N1-H···O8 2.28 Å | 0.005 |
| 3 | H15-N1-C2-C3 -69°; S5-C6-C7-O8 -165°; C6-C7-C9-C10 152°; C7 on C9 equatorial | 0.035 |
| 4 | H15-N1-C2-C3 179°; S5-C6-C7-O8 126°; C6-C7-C9-C10 -32°; C7 on C9 equatorial; hydrogen bond N1-H···O8 2.23 Å | 0.081 |
| 5 | H15-N1-C2-C3 180°; S5-C6-C7-O8 130°; C6-C7-C9-C10 -30°; C7 on C9 equatorial; hydrogen bond N1-H···O8 2.13 Å | 0.085 |